Reaction thermochemistry, calculated (gas phase, 298.15 K, ±4 kJ/mol)

reaction	reaction enthalpy (kJ/mol)
COC(=O)OB(O)c1nnoc1C=C(C)S(C)(=O)=O + Cl ⇌ COC(=O)OB(O)c1nnoc1C(Cl)C(C)S(C)(=O)=O	-30
COC(=O)OB(O)c1nnoc1C=C(C)S(C)(=O)=O + Br ⇌ COC(=O)OB(O)c1nnoc1CC(C)(Br)S(C)(=O)=O	-54
COC(=O)OB(O)c1nnoc1C=C(C)S(C)(=O)=O + O ⇌ COC(=O)OB(O)c1nnoc1CC(C)(O)S(C)(=O)=O	-59
COC(=O)OB(O)c1nnoc1C=C(C)S(C)(=O)=O + [H][H] ⇌ COC(=O)OB(O)c1nnoc1CC(C)S(C)(=O)=O	-122
COC(=O)OB(OCN)C(C#N)N(c1nnon1)c1nnsn1 + ClCl ⇌ COC(=O)OB(OCN)C(Cl)(C#N)N(c1nnon1)c1nnsn1 + Cl	-70
COC(=O)OB(OCN)C(C#N)N(c1nnon1)c1nnsn1 + O ⇌ COC(=O)OB(OCN)C(C(N)=O)N(c1nnon1)c1nnsn1	-64